Proton affinities of C#Cc1csc(OC)n1, calculated (isolated molecules, 298.15 K, from a machine-learned potential, ±2 kJ/mol):

ion formed	atom	proton affinity (kJ/mol)
C#Cc1csc(OC)[nH+]1	N	914.2
C#Cc1csc([OH+]C)n1	O	726.0